Calculated positions (Å), a relaxed molecule. Atoms in the order of the SMILES, hydrogens last

**NCCO/C=C\B(O)O**

19
NCCO/C=C\B(O)O
N -0.386 -2.089 -1.445
C -0.558 -2.265 -0.008
C 0.509 -1.511 0.757
O 0.314 -0.103 0.708
C 0.853 0.559 -0.357
C 0.657 1.869 -0.539
B -0.212 2.765 0.382
O -0.848 2.294 1.496
O -0.351 4.087 0.068
H 0.329 -2.711 -1.798
H -1.238 -2.309 -1.941
H -1.528 -1.859 0.278
H -0.532 -3.312 0.317
H 0.473 -1.777 1.812
H 1.505 -1.755 0.375
H 1.443 -0.062 -1.019
H 1.149 2.293 -1.404
H -0.671 1.356 1.608
H -0.910 4.533 0.707

Bonds of each atom but hydrogen, with their lengths:
N1: C2 1.458, H10 1.011, H11 1.010
C2: N1 1.458, C3 1.514, H12 1.090, H13 1.097
C3: C2 1.514, O4 1.422, H14 1.089, H15 1.094
O4: C3 1.422, C5 1.365
C5: O4 1.365, C6 1.337, H16 1.083
C6: C5 1.337, B7 1.551, H17 1.082
B7: C6 1.551, O8 1.367, O9 1.366
O8: B7 1.367, H18 0.961
O9: B7 1.366, H19 0.959

Angles: N1–C2–C3 111°, C2–C3–O4 112°, C3–O4–C5 117°, O4–C5–C6 122°, C5–C6–B7 125°, C6–B7–O8 123°, C6–B7–O9 119°, O8–B7–O9 118°